Bond dissociation enthalpies of COCC(O)C(=O)CO, calculated (isolated molecules, 298.15 K, machine-learned potential, ±0.5 kcal/mol)

{"bond": "O-H", "radicals_formed": "COCC([O])C(=O)CO + [H]", "bond_dissociation_enthalpy_kcal_per_mol": 109.0}
{"bond": "O-H", "radicals_formed": "COCC(O)C(=O)C[O] + [H]", "bond_dissociation_enthalpy_kcal_per_mol": 107.7}
{"bond": "C-H", "radicals_formed": "[CH2]OCC(O)C(=O)CO + [H]", "bond_dissociation_enthalpy_kcal_per_mol": 97.3}
{"bond": "C-H", "radicals_formed": "CO[CH]C(O)C(=O)CO + [H]", "bond_dissociation_enthalpy_kcal_per_mol": 95.6}
{"bond": "C-O", "radicals_formed": "COC[CH]C(=O)CO + [OH]", "bond_dissociation_enthalpy_kcal_per_mol": 88.8}
{"bond": "C-O", "radicals_formed": "[CH2]C(=O)C(O)COC + [OH]", "bond_dissociation_enthalpy_kcal_per_mol": 88.7}
{"bond": "C-O", "radicals_formed": "C[O] + [CH2]C(O)C(=O)CO", "bond_dissociation_enthalpy_kcal_per_mol": 86.7}
{"bond": "C-O", "radicals_formed": "[CH3] + [O]CC(O)C(=O)CO", "bond_dissociation_enthalpy_kcal_per_mol": 85.1}
{"bond": "C-C", "radicals_formed": "COCC(O)[C]=O + [CH2]O", "bond_dissociation_enthalpy_kcal_per_mol": 83.8}
{"bond": "C-C", "radicals_formed": "COC[CH]O + O=[C]CO", "bond_dissociation_enthalpy_kcal_per_mol": 82.3}
{"bond": "C-H", "radicals_formed": "COC[C](O)C(=O)CO + [H]", "bond_dissociation_enthalpy_kcal_per_mol": 81.1}
{"bond": "C-H", "radicals_formed": "COCC(O)C(=O)[CH]O + [H]", "bond_dissociation_enthalpy_kcal_per_mol": 80.2}
{"bond": "C-C", "radicals_formed": "[CH2]OC + O=C([CH]O)CO", "bond_dissociation_enthalpy_kcal_per_mol": 69.2}